# Calculated geometry of C=C[C@@H](O/C=C\C(N)=O)S(C)(=O)=O, C7H11NO4S (isolated molecules, Å, at the energy minimum)

Rotational constants (GHz): 1.165, 0.470, 0.416

24
C=C[C@@H](O/C=C\C(N)=O)S(C)(=O)=O
C 1.19 -1.78 2.05
C -0.14 -1.76 1.93
C -0.88 -0.69 1.21
O 0.00 0.30 0.76
C -0.53 1.51 0.46
C 0.05 2.36 -0.38
C 1.23 2.04 -1.21
N 1.84 3.13 -1.76
O 1.62 0.91 -1.45
S -1.77 -1.37 -0.23
C -0.46 -1.82 -1.32
O -2.48 -0.27 -0.81
O -2.47 -2.53 0.21
H 1.80 -1.00 1.63
H 1.67 -2.59 2.58
H -0.76 -2.55 2.34
H -1.69 -0.28 1.82
H -1.45 1.76 0.98
H -0.40 3.34 -0.48
H 1.63 4.06 -1.44
H 2.69 2.98 -2.27
H -0.95 -2.13 -2.24
H 0.18 -0.96 -1.48
H 0.09 -2.65 -0.88